**Electron affinities of radicals, calculated (isolated molecules, 298.15 K, ±0.02 eV)**

radical: anion; electron affinity (eV)
- [CH2]C(=O)NC=CCOO: [CH2-]C(=O)NC=CCOO; 2.207
- CC(=O)[N]C=CCOO: CC(=O)[N-]C=CCOO; 2.888
- CC(=O)NC=CCO[O]: CC(=O)NC=CCO[O-]; 1.796